Conformers, calculated (isolated molecules, atoms numbered as in the SMILES, hydrogens last, from a machine-learned potential, ±0.004 eV)

C#C[C@H]1COC(=O)[C@H]1[S@](C)=O:

| conformer | shape | energy above the lowest (eV) |
| --- | --- | --- |
| 1 | C6-C8-S9-C10 -72° | 0.000 |
| 2 | C6-C8-S9-C10 -55° | 0.063 |
| 3 | C6-C8-S9-C10 26° | 0.155 |

C#C[C@H]1COC(=O)[C@@H]1[S@](C)=O:

| conformer | shape | energy above the lowest (eV) |
| --- | --- | --- |
| 1 | C6-C8-S9-C10 58° | 0.000 |
| 2 | C6-C8-S9-C10 60° | 0.058 |
| 3 | C6-C8-S9-C10 -44° | 0.092 |
| 4 | C6-C8-S9-C10 -43° | 0.115 |
| 5 | C6-C8-S9-C10 -171° | 0.226 |

O=COc1ccccc1:

| conformer | shape | energy above the lowest (eV) |
| --- | --- | --- |
| 1 | O1-C2-O3-C4 0°; C2-O3-C4-C5 -115° | 0.000 |
| 2 | O1-C2-O3-C4 180°; C2-O3-C4-C5 -90° | 0.087 |

N#Cc1ccc(CO)c(C(=O)O)c1:

| conformer | shape | energy above the lowest (eV) |
| --- | --- | --- |
| 1 | C5-C6-C7-O8 106°; C6-C7-O8-H18 76°; C6-C9-C10-O11 17°; C9-C10-O12-H19 -178°; hydrogen bond O8-H···O11 1.99 Å | 0.000 |
| 2 | C5-C6-C7-O8 0°; C6-C7-O8-H18 -180°; C6-C9-C10-O11 1°; C9-C10-O12-H19 -180° | 0.054 |
| 3 | C5-C6-C7-O8 -97°; C6-C7-O8-H18 -72°; C6-C9-C10-O11 159°; C9-C10-O12-H19 -179° | 0.121 |
| 4 | C5-C6-C7-O8 0°; C6-C7-O8-H18 -177°; C6-C9-C10-O11 179°; C9-C10-O12-H19 -180° | 0.137 |

O=C(OC1CCCCC1)c1ncc2c(cnc3cnccc32)n1:

| conformer | shape | energy above the lowest (eV) |
| --- | --- | --- |
| 1 | O1-C2-O3-C4 -2°; C2-O3-C4-C5 157°; O1-C2-C10-N11 -31°; O3 on C4 equatorial | 0.000 |
| 2 | O1-C2-O3-C4 -1°; C2-O3-C4-C5 158°; O1-C2-C10-N11 -2°; O3 on C4 axial | 0.009 |
| 3 | O1-C2-O3-C4 1°; C2-O3-C4-C5 81°; O1-C2-C10-N11 -176°; O3 on C4 equatorial | 0.011 |
| 4 | O1-C2-O3-C4 1°; C2-O3-C4-C5 80°; O1-C2-C10-N11 -175°; O3 on C4 axial | 0.015 |

CC(=O)O[C@@H]1CC[C@@H](Cl)CC1:

| conformer | shape | energy above the lowest (eV) |
| --- | --- | --- |
| 1 | C1-C2-O4-C5 -180°; C2-O4-C5-C6 -157°; O4 on C5 axial; Cl9 on C8 axial | 0.000 |
| 2 | C1-C2-O4-C5 -179°; C2-O4-C5-C6 -157°; O4 on C5 equatorial; Cl9 on C8 equatorial | 0.007 |
| 3 | C1-C2-O4-C5 180°; C2-O4-C5-C6 64°; O4 on C5 equatorial; Cl9 on C8 equatorial | 0.115 |
| 4 | C1-C2-O4-C5 -179°; C2-O4-C5-C6 -82° | 0.259 |
| 5 | C1-C2-O4-C5 -179°; C2-O4-C5-C6 -160° | 0.261 |